Geometry and vibrations of O=C/C=C(/Br)C1CC1, C6H7BrO, calculated (isolated molecules, Å, at the energy minimum)

Frequencies (harmonic, cm-1): 61, 104, 143, 173, 236, 256, 324, 362, 464, 585, 739, 790, 832, 858, 884, 949, 988, 1017, 1064, 1094, 1119, 1126, 1152, 1206, 1224, 1296, 1396, 1425, 1474, 1514, 1657, 1732, 2996, 3150, 3154, 3158, 3200, 3239, 3252
Zero-point energy: 301 kJ/mol
Entropy at 298.15 K (vibrations below 60 cm^-1 counted as 60): 390.7 J/(mol K)
Rotational constants (GHz): 1.768, 0.932, 0.629

15
O=C/C=C(/Br)C1CC1
O -2.03 0.19 2.78
H 2.24 -0.00 -1.87
C -0.96 -0.11 -0.61
C 1.50 0.09 0.23
Br -1.69 -0.72 -2.25
H -2.70 -0.67 0.44
C 1.52 -0.42 -1.18
C -1.33 0.31 1.80
C -1.73 -0.22 0.49
H 2.19 0.86 0.51
H 0.41 1.47 -1.12
H -0.37 0.85 1.86
H 1.29 -1.46 -1.34
H 1.26 -0.63 1.00
C 0.39 0.46 -0.73